Geometry and vibrations, computed (isolated molecules, Å, at the energy minimum)

CS[C@]1(O)CC[C@@H](S[C@H](C(F)F)P(C)C)[C@H]1N, C10H20F2NOPS2:

Frequencies (harmonic, cm-1): 13, 26, 44, 50, 71, 78, 93, 132, 139, 155, 160, 186, 196, 206, 217, 227, 231, 237, 264, 294, 303, 320, 358, 378, 382, 406, 435, 447, 494, 567, 570, 607, 664, 686, 728, 742, 747, 781, 787, 818, 822, 831, 875, 882, 912, 917, 959, 970, 972, 979, 991, 1017, 1040, 1048, 1083, 1096, 1140, 1142, 1147, 1161, 1185, 1222, 1235, 1244, 1278, 1287, 1310, 1314, 1328, 1336, 1347, 1357, 1379, 1420, 1421, 1428, 1462, 1471, 1474, 1477, 1483, 1489, 1494, 1512, 1660, 3028, 3029, 3035, 3048, 3053, 3054, 3058, 3099, 3112, 3117, 3119, 3122, 3122, 3124, 3128, 3136, 3156, 3505, 3588, 3599
Zero-point energy: 790 kJ/mol
Entropy at 298.15 K (vibrations below 60 cm^-1 counted as 60): 627.3 J/(mol K)
Rotational constants (GHz): 0.560, 0.200, 0.187

37
CS[C@]1(O)CC[C@@H](S[C@H](C(F)F)P(C)C)[C@H]1N
C -2.36 -1.08 -3.40
S -0.72 -1.73 -3.03
C 0.21 -0.18 -2.80
O 0.02 0.66 -3.90
C 1.69 -0.59 -2.60
C 2.08 -0.11 -1.19
C 0.74 -0.10 -0.46
S 0.87 0.71 1.15
C -0.67 0.16 1.95
C -1.64 1.32 2.03
F -1.98 1.76 0.78
F -2.80 0.92 2.61
P -0.44 -0.65 3.62
C 0.74 0.52 4.41
C 0.72 -1.97 3.13
C -0.22 0.53 -1.48
N -0.10 1.97 -1.65
H -2.81 -0.61 -2.53
H -2.97 -1.93 -3.69
H -2.29 -0.38 -4.22
H -0.21 1.52 -3.52
H 1.80 -1.67 -2.68
H 2.29 -0.13 -3.38
H 2.81 -0.76 -0.71
H 2.50 0.89 -1.22
H 0.42 -1.13 -0.28
H -1.12 -0.60 1.31
H -1.26 2.17 2.59
H 1.07 0.08 5.35
H 1.61 0.71 3.78
H 0.24 1.46 4.64
H 1.57 -1.58 2.57
H 1.08 -2.47 4.03
H 0.20 -2.72 2.52
H -1.26 0.31 -1.24
H 0.85 2.28 -1.53
H -0.65 2.44 -0.94

CS[C@H]1C[C@H]1C(C)(C)C, C8H16S:

Frequencies (harmonic, cm-1): 59, 72, 131, 173, 185, 230, 242, 252, 290, 304, 322, 368, 376, 399, 492, 574, 667, 697, 741, 846, 864, 943, 950, 952, 962, 975, 983, 1003, 1018, 1058, 1062, 1078, 1132, 1164, 1225, 1240, 1261, 1319, 1330, 1357, 1398, 1400, 1410, 1434, 1474, 1486, 1488, 1490, 1491, 1499, 1511, 1512, 1529, 3022, 3024, 3033, 3040, 3096, 3099, 3101, 3105, 3110, 3124, 3127, 3134, 3138, 3143, 3144, 3231
Zero-point energy: 587 kJ/mol
Entropy at 298.15 K (vibrations below 60 cm^-1 counted as 60): 432.1 J/(mol K)
Rotational constants (GHz): 2.541, 0.845, 0.775

25
CS[C@H]1C[C@H]1C(C)(C)C
C 0.94 -3.43 0.81
S 1.13 -1.66 1.09
C 0.93 -1.10 -0.58
C -0.43 -1.10 -1.24
C 0.26 0.20 -0.94
C -0.29 1.26 0.02
C -0.89 2.37 -0.85
C 0.87 1.83 0.83
C -1.38 0.75 0.96
H 1.05 -3.93 1.77
H 1.70 -3.79 0.13
H -0.05 -3.65 0.40
H 1.77 -1.36 -1.21
H -0.49 -1.44 -2.27
H -1.26 -1.38 -0.61
H 0.74 0.66 -1.79
H -1.69 1.97 -1.48
H -1.31 3.15 -0.22
H -0.13 2.81 -1.49
H 1.67 2.19 0.17
H 1.30 1.08 1.50
H 0.53 2.67 1.44
H -1.03 -0.07 1.58
H -2.25 0.41 0.40
H -1.70 1.56 1.61

NC(=O)[C@H]1C[C@H]2[C@H](S(N)(=O)=O)CCC[C@@]2(/N=C/n2ncnn2)CN1, C12H20N8O3S:

Frequencies (harmonic, cm-1): 31, 39, 50, 62, 65, 87, 93, 120, 137, 149, 165, 200, 223, 240, 248, 255, 290, 302, 314, 318, 331, 338, 355, 400, 406, 418, 430, 472, 504, 519, 520, 533, 551, 584, 587, 632, 663, 679, 693, 705, 710, 717, 736, 752, 803, 840, 842, 874, 892, 900, 902, 917, 936, 956, 972, 997, 1018, 1023, 1038, 1042, 1053, 1068, 1089, 1100, 1111, 1123, 1138, 1147, 1148, 1169, 1180, 1188, 1202, 1216, 1218, 1249, 1265, 1269, 1277, 1303, 1314, 1315, 1331, 1341, 1362, 1364, 1374, 1382, 1384, 1390, 1400, 1402, 1407, 1409, 1425, 1487, 1489, 1495, 1496, 1498, 1508, 1512, 1586, 1593, 1740, 1761, 3025, 3035, 3045, 3054, 3059, 3062, 3065, 3069, 3072, 3092, 3102, 3114, 3131, 3159, 3295, 3467, 3541, 3587, 3620, 3737
Zero-point energy: 940 kJ/mol
Entropy at 298.15 K (vibrations below 60 cm^-1 counted as 60): 636.2 J/(mol K)
Rotational constants (GHz): 0.362, 0.159, 0.133

44
NC(=O)[C@H]1C[C@H]2[C@H](S(N)(=O)=O)CCC[C@@]2(/N=C/n2ncnn2)CN1
N 4.08 1.21 -2.63
C 2.84 0.95 -3.10
O 2.60 0.52 -4.21
C 1.71 1.26 -2.12
C 0.59 0.21 -2.26
C -0.22 0.21 -0.96
C -1.57 -0.49 -1.13
S -2.88 0.02 0.02
N -2.56 1.61 0.31
O -4.10 -0.02 -0.72
O -2.76 -0.72 1.24
C -1.47 -2.02 -1.12
C -0.68 -2.56 0.06
C 0.69 -1.89 0.16
C 0.66 -0.36 0.18
N 0.13 0.27 1.39
C -0.16 -0.40 2.41
N -0.78 0.25 3.50
N -1.35 1.45 3.44
C -1.81 1.57 4.67
N -1.55 0.49 5.44
N -0.90 -0.34 4.68
C 2.10 0.18 -0.00
N 2.19 1.43 -0.74
H 4.17 1.57 -1.70
H 4.86 1.08 -3.24
H 1.31 2.23 -2.43
H 1.03 -0.77 -2.46
H -0.03 0.45 -3.11
H -0.42 1.25 -0.71
H -2.00 -0.15 -2.07
H -2.09 1.75 1.20
H -3.41 2.15 0.20
H -0.98 -2.30 -2.06
H -2.47 -2.45 -1.15
H -0.54 -3.63 -0.07
H -1.26 -2.42 0.97
H 1.28 -2.18 -0.71
H 1.25 -2.26 1.03
H -0.04 -1.46 2.60
H -2.35 2.43 5.02
H 2.69 -0.57 -0.54
H 2.56 0.31 0.98
H 1.66 2.14 -0.27

NC(=O)[C@H]1C[C@H]2[C@@H](S(N)(=O)=O)CCC[C@]2(/N=C\n2ncnn2)CN1, C12H20N8O3S:

Frequencies (harmonic, cm-1): 19, 42, 46, 61, 63, 82, 100, 118, 146, 158, 183, 187, 213, 226, 230, 247, 251, 276, 289, 294, 315, 349, 365, 394, 428, 432, 465, 477, 482, 496, 524, 536, 565, 581, 608, 642, 648, 664, 670, 696, 714, 718, 737, 778, 797, 817, 828, 853, 889, 901, 902, 914, 916, 964, 969, 992, 1007, 1022, 1035, 1051, 1067, 1077, 1088, 1095, 1109, 1132, 1141, 1142, 1163, 1169, 1182, 1189, 1191, 1198, 1223, 1246, 1260, 1270, 1289, 1305, 1318, 1324, 1329, 1338, 1344, 1351, 1358, 1367, 1371, 1383, 1384, 1400, 1407, 1411, 1432, 1492, 1493, 1498, 1502, 1512, 1514, 1520, 1593, 1601, 1736, 1765, 3002, 3015, 3031, 3040, 3043, 3046, 3078, 3082, 3087, 3130, 3133, 3134, 3144, 3162, 3297, 3488, 3528, 3593, 3644, 3740
Zero-point energy: 939 kJ/mol
Entropy at 298.15 K (vibrations below 60 cm^-1 counted as 60): 640.1 J/(mol K)
Rotational constants (GHz): 0.295, 0.175, 0.123

44
NC(=O)[C@H]1C[C@H]2[C@@H](S(N)(=O)=O)CCC[C@]2(/N=C\n2ncnn2)CN1
N 1.19 -4.56 -0.70
C 1.46 -3.64 0.25
O 2.47 -3.66 0.94
C 0.38 -2.57 0.43
C 0.96 -1.32 1.08
C -0.17 -0.30 1.23
C 0.06 1.00 2.04
S 1.34 0.91 3.28
N 2.73 0.78 2.42
O 1.12 -0.28 4.04
O 1.39 2.19 3.92
C 0.19 2.25 1.18
C -1.11 2.45 0.38
C -1.80 1.12 0.02
C -0.76 0.02 -0.17
N 0.35 0.43 -1.04
C 0.33 1.00 -2.16
N -0.77 1.42 -2.98
N -0.58 2.41 -3.86
C -1.76 2.44 -4.46
N -2.61 1.50 -4.00
N -1.97 0.85 -3.06
C -1.33 -1.30 -0.73
N -0.32 -2.35 -0.84
H 1.82 -5.32 -0.83
H 0.33 -4.49 -1.22
H -0.35 -3.00 1.12
H 1.77 -0.92 0.47
H 1.36 -1.61 2.05
H -0.98 -0.83 1.75
H -0.81 1.14 2.70
H 3.40 1.47 2.73
H 3.10 -0.16 2.44
H 0.38 3.11 1.81
H 1.04 2.13 0.51
H -1.81 3.06 0.96
H -0.89 3.02 -0.53
H -2.45 1.24 -0.84
H -2.44 0.80 0.85
H 1.26 1.29 -2.64
H -2.00 3.13 -5.24
H -1.78 -1.13 -1.70
H -2.11 -1.64 -0.05
H 0.36 -2.07 -1.53

NC(=O)[C@H]1C[C@@H]2[C@H](S(N)(=O)=O)CCC[C@@]2(/N=C/n2ncnn2)CN1, C12H20N8O3S:

Frequencies (harmonic, cm-1): 40, 46, 58, 72, 75, 86, 95, 121, 137, 154, 176, 209, 233, 238, 254, 272, 290, 297, 300, 310, 328, 337, 365, 395, 412, 422, 438, 471, 486, 515, 515, 526, 548, 578, 601, 620, 649, 681, 696, 700, 714, 721, 743, 769, 801, 838, 855, 864, 880, 888, 898, 922, 925, 952, 966, 991, 1014, 1020, 1041, 1044, 1053, 1070, 1096, 1108, 1116, 1124, 1144, 1145, 1155, 1170, 1176, 1182, 1208, 1216, 1225, 1256, 1270, 1276, 1282, 1303, 1316, 1320, 1334, 1346, 1352, 1373, 1374, 1379, 1381, 1389, 1398, 1402, 1408, 1415, 1424, 1477, 1484, 1488, 1493, 1500, 1508, 1510, 1595, 1597, 1740, 1761, 2994, 3020, 3033, 3035, 3046, 3058, 3062, 3071, 3082, 3086, 3094, 3130, 3155, 3159, 3299, 3457, 3526, 3591, 3619, 3739
Zero-point energy: 940 kJ/mol
Entropy at 298.15 K (vibrations below 60 cm^-1 counted as 60): 631.3 J/(mol K)
Rotational constants (GHz): 0.342, 0.181, 0.153

44
NC(=O)[C@H]1C[C@@H]2[C@H](S(N)(=O)=O)CCC[C@@]2(/N=C/n2ncnn2)CN1
N -2.53 1.32 3.77
C -2.71 1.28 2.44
O -3.24 2.18 1.80
C -2.25 -0.03 1.78
C -2.02 0.14 0.29
C -0.76 0.95 0.02
C -0.50 1.33 -1.45
S -0.23 0.10 -2.75
N -1.22 -1.16 -2.41
O 1.13 -0.35 -2.71
O -0.74 0.71 -3.94
C 0.68 2.32 -1.51
C 1.93 1.82 -0.79
C 1.64 1.35 0.63
C 0.47 0.37 0.74
N 0.67 -0.97 0.21
C 1.81 -1.36 -0.16
N 1.92 -2.64 -0.77
N 3.10 -3.22 -0.96
C 2.74 -4.32 -1.61
N 1.40 -4.39 -1.81
N 0.90 -3.31 -1.28
C 0.11 0.19 2.23
N -1.10 -0.57 2.50
H -2.84 2.13 4.28
H -2.04 0.57 4.22
H -3.08 -0.72 1.94
H -1.94 -0.85 -0.16
H -2.88 0.64 -0.16
H -0.93 1.93 0.49
H -1.40 1.82 -1.82
H -0.72 -1.95 -2.01
H -1.77 -1.39 -3.22
H 0.33 3.24 -1.03
H 0.91 2.57 -2.55
H 2.38 1.02 -1.38
H 2.66 2.63 -0.76
H 1.37 2.22 1.24
H 2.54 0.93 1.09
H 2.76 -0.85 -0.12
H 3.44 -5.06 -1.93
H -0.01 1.19 2.66
H 0.95 -0.29 2.74
H -0.95 -1.53 2.20

CS[C@]1(N(C)C)C[C@H]([C@H](O)n2cnnn2)[C@](NO)(C(=O)O)C1, C11H20N6O4S:

Frequencies (harmonic, cm-1): 29, 39, 59, 65, 78, 84, 84, 104, 135, 150, 166, 172, 186, 207, 216, 224, 231, 237, 254, 273, 293, 336, 340, 351, 360, 401, 429, 432, 444, 469, 482, 490, 517, 568, 609, 622, 643, 678, 691, 723, 731, 741, 758, 782, 826, 857, 870, 871, 927, 956, 972, 976, 986, 992, 1010, 1049, 1054, 1065, 1074, 1090, 1114, 1116, 1120, 1140, 1142, 1161, 1180, 1185, 1190, 1212, 1218, 1242, 1261, 1269, 1280, 1286, 1316, 1332, 1339, 1345, 1354, 1367, 1377, 1400, 1435, 1444, 1463, 1470, 1478, 1482, 1492, 1495, 1495, 1501, 1510, 1516, 1523, 1526, 1528, 1802, 2999, 3004, 3044, 3047, 3085, 3089, 3093, 3100, 3112, 3132, 3136, 3141, 3147, 3152, 3153, 3301, 3453, 3623, 3757, 3814
Zero-point energy: 897 kJ/mol
Entropy at 298.15 K (vibrations below 60 cm^-1 counted as 60): 648.0 J/(mol K)
Rotational constants (GHz): 0.309, 0.238, 0.185

42
CS[C@]1(N(C)C)C[C@H]([C@H](O)n2cnnn2)[C@](NO)(C(=O)O)C1
C -1.63 -2.64 -2.17
S 0.17 -2.53 -2.09
C 0.43 -1.02 -1.07
N 1.82 -0.96 -0.62
C 2.15 -1.88 0.47
C 2.80 -1.12 -1.69
C -0.53 -0.90 0.11
C -0.32 0.54 0.58
C -1.42 1.08 1.48
O -1.22 2.41 1.83
N -1.47 0.28 2.71
C -0.79 0.40 3.85
N -1.09 -0.61 4.64
N -1.97 -1.36 3.94
N -2.21 -0.84 2.78
C -0.04 1.35 -0.73
N 1.21 2.10 -0.68
O 1.22 2.91 0.52
C -1.21 2.26 -1.09
O -2.33 1.85 -1.24
O -0.88 3.55 -1.24
C 0.10 0.27 -1.83
H -1.84 -3.41 -2.92
H -2.07 -1.71 -2.50
H -2.06 -2.95 -1.22
H 1.93 -2.92 0.21
H 3.21 -1.79 0.68
H 1.61 -1.62 1.38
H 2.86 -2.15 -2.05
H 2.56 -0.48 -2.53
H 3.78 -0.84 -1.31
H -0.39 -1.64 0.89
H -1.55 -1.00 -0.25
H 0.61 0.59 1.17
H -2.40 0.96 1.02
H -0.32 2.66 1.56
H -0.13 1.22 4.08
H 1.93 1.40 -0.48
H 1.16 3.80 0.15
H -1.71 4.01 -1.45
H -0.85 0.16 -2.34
H 0.85 0.56 -2.56